Conformers (calculated, gas phase, atoms numbered as in the SMILES, hydrogens last, machine-learned potential, ±0.4 kJ/mol)

**O/C=C(\O)C[SiH3]**

conformer: shape | ΔE (kJ/mol)
1: H7-O1-C2-C3 137°; C2-C3-O4-H9 1°; C2-C3-C5-Si6 120° | 0.00
2: H7-O1-C2-C3 137°; C2-C3-O4-H9 0°; C2-C3-C5-Si6 -117° | 0.06
3: H7-O1-C2-C3 178°; C2-C3-O4-H9 0°; C2-C3-C5-Si6 1° | 3.18
4: H7-O1-C2-C3 0°; C2-C3-O4-H9 -178°; C2-C3-C5-Si6 0° | 4.43

**CC(=O)N/C=C/C=C/Cc1ccccc1**

1: C1-C2-N4-C5 178°; C2-N4-C5-C6 180°; C5-C6-C7-C8 179°; C7-C8-C9-C10 116°; C8-C9-C10-C11 120° | 0.00
2: C1-C2-N4-C5 -177°; C2-N4-C5-C6 179°; C5-C6-C7-C8 180°; C7-C8-C9-C10 -1°; C8-C9-C10-C11 85° | 0.00
3: C1-C2-N4-C5 -179°; C2-N4-C5-C6 -180°; C5-C6-C7-C8 -179°; C7-C8-C9-C10 121°; C8-C9-C10-C11 99° | 0.56
4: C1-C2-N4-C5 0°; C2-N4-C5-C6 180°; C5-C6-C7-C8 179°; C7-C8-C9-C10 1°; C8-C9-C10-C11 85° | 4.59
5: C1-C2-N4-C5 -1°; C2-N4-C5-C6 180°; C5-C6-C7-C8 -180°; C7-C8-C9-C10 121°; C8-C9-C10-C11 104° | 6.18

**CC(=O)N/C=C/C=C\Cc1ccccc1**

1: C1-C2-N4-C5 -177°; C2-N4-C5-C6 -180°; C5-C6-C7-C8 -179°; C7-C8-C9-C10 109°; C8-C9-C10-C11 131° | 0.00
2: C1-C2-N4-C5 -177°; C2-N4-C5-C6 179°; C5-C6-C7-C8 180°; C7-C8-C9-C10 113°; C8-C9-C10-C11 133° | 0.22
3: C1-C2-N4-C5 -179°; C2-N4-C5-C6 -179°; C5-C6-C7-C8 -180°; C7-C8-C9-C10 -62°; C8-C9-C10-C11 148° | 3.13
4: C1-C2-N4-C5 1°; C2-N4-C5-C6 -179°; C5-C6-C7-C8 -179°; C7-C8-C9-C10 111°; C8-C9-C10-C11 125° | 5.50
5: C1-C2-N4-C5 -176°; C2-N4-C5-C6 -5°; C5-C6-C7-C8 179°; C7-C8-C9-C10 111°; C8-C9-C10-C11 93° | 7.51